A molecule relaxed and distorted: calculated positions (Å); atoms in the order of the SMILES, hydrogens last

# C[Si](C)(C)/C=C\[C@H](O)CC(=O)O

Relaxed:
atom x y z
C1 -3.562 -0.153 -0.633
Si2 -1.757 0.278 -0.429
C3 -1.400 0.549 1.389
C4 -1.377 1.836 -1.388
C5 -0.778 -1.168 -1.109
C6 0.549 -1.342 -1.109
C7 1.545 -0.408 -0.494
O8 2.597 -0.239 -1.427
C9 2.068 -0.990 0.818
C10 3.078 -0.091 1.470
O11 3.563 0.896 0.971
O12 3.408 -0.508 2.703
H13 -3.805 -0.322 -1.683
H14 -3.815 -1.061 -0.083
H15 -4.202 0.650 -0.268
H16 -2.061 1.319 1.791
H17 -1.567 -0.365 1.961
H18 -0.374 0.876 1.565
H19 -1.611 1.703 -2.446
H20 -0.325 2.114 -1.318
H21 -1.971 2.671 -1.014
H22 -1.357 -1.964 -1.576
H23 0.998 -2.222 -1.562
H24 1.074 0.557 -0.283
H25 3.210 0.387 -1.028
H26 2.546 -1.953 0.630
H27 1.253 -1.167 1.521
H28 4.070 0.113 3.035

4.115 eV higher:
atom x y z
C1 -3.414 -0.061 -0.576
Si2 -1.708 0.382 -0.418
C3 -1.371 0.557 1.419
C4 -1.327 1.829 -1.406
C5 -0.852 -1.120 -1.046
C6 0.657 -1.420 -1.121
C7 1.558 -0.447 -0.528
O8 2.570 -0.286 -1.419
C9 1.967 -1.096 0.688
C10 2.962 -0.112 1.493
O11 3.721 0.811 1.083
O12 3.383 -0.532 2.641
H13 -3.842 -0.258 -1.685
H14 -3.789 -1.038 -0.119
H15 -4.183 0.614 -0.296
H16 -2.045 1.420 1.771
H17 -1.479 -0.371 1.782
H18 -0.328 0.758 1.545
H19 -1.477 1.734 -2.396
H20 -0.281 2.111 -1.258
H21 -1.858 2.780 -0.986
H22 -1.272 -1.921 -1.504
H23 0.921 -2.219 -1.635
H24 0.916 0.513 -0.254
H25 3.194 0.289 -1.046
H26 2.512 -1.980 0.649
H27 1.273 -1.226 1.583
H28 4.043 0.154 2.986